# Calculated effects of one substituent (gas phase)

## Length of the C=O bond

| substituent | molecule | length of the C=O bond (Å) |
| --- | --- | --- |
| cyano | CC(C)CC(=O)CC#N | 1.206 |
| nitro | CC(C)CC(=O)C[N+](=O)[O-] | 1.206 |
| acetoxy | CC(=O)OCC(=O)CC(C)C | 1.207 |
| ethynyl | C#CCC(=O)CC(C)C | 1.209 |
| trifluoromethyl | CC(C)CC(=O)CC(F)(F)F | 1.209 |
| methoxycarbonyl | COC(=O)CC(=O)CC(C)C | 1.209 |
| bromo | CC(C)CC(=O)CBr | 1.210 |
| chloro | CC(C)CC(=O)CCl | 1.210 |
| fluoro | CC(C)CC(=O)CF | 1.210 |
| acetyl | CC(=O)CC(=O)CC(C)C | 1.211 |
| 4-(trifluoromethyl)phenyl | CC(C)CC(=O)Cc1ccc(C(F)(F)F)cc1 | 1.211 |
| vinyl | C=CCC(=O)CC(C)C | 1.211 |
| formyl | CC(C)CC(=O)CC=O | 1.211 |
| methoxy | COCC(=O)CC(C)C | 1.211 |
| cyclopropyl | CC(C)CC(=O)CC1CC1 | 1.211 |
| amino | CC(C)CC(=O)CN | 1.211 |
| methylsulfonyl | CC(C)CC(=O)CS(C)(=O)=O | 1.211 |
| H | CC(=O)CC(C)C | 1.211 |
| mercapto | CC(C)CC(=O)CS | 1.211 |
| phenyl | CC(C)CC(=O)Cc1ccccc1 | 1.212 |
| methyl | CCC(=O)CC(C)C | 1.212 |
| dimethylamino | CC(C)CC(=O)CN(C)C | 1.212 |
| ethyl | CCCC(=O)CC(C)C | 1.212 |
| isopropyl | CC(C)CC(=O)CC(C)C | 1.212 |
| acetamido | CC(=O)NCC(=O)CC(C)C | 1.212 |
| benzyl | CC(C)CC(=O)CCc1ccccc1 | 1.213 |
| methylthio | CSCC(=O)CC(C)C | 1.213 |
| tert-butyl | CC(C)CC(=O)CC(C)(C)C | 1.213 |
| hydroxy | CC(C)CC(=O)CO | 1.214 |
| aminomethyl | CC(C)CC(=O)CCN | 1.214 |
| carbamoyl | CC(C)CC(=O)CC(N)=O | 1.215 |
| hydroxymethyl | CC(C)CC(=O)CCO | 1.216 |
| carboxy | CC(C)CC(=O)CC(=O)O | 1.218 |

## Length of the N:O bond

| substituent | molecule | length of the N:O bond (Å) |
| --- | --- | --- |
| 4-(trifluoromethyl)phenyl | CC#Cc1cc(-c2ccc(C(F)(F)F)cc2)no1 | 1.382 |
| methylsulfonyl | CC#Cc1cc(S(C)(=O)=O)no1 | 1.382 |
| 4-methylphenyl | CC#Cc1cc(-c2ccc(C)cc2)no1 | 1.385 |
| 4-aminophenyl | CC#Cc1cc(-c2ccc(N)cc2)no1 | 1.387 |
| H | CC#Cc1ccno1 | 1.387 |
| bromo | CC#Cc1cc(Br)no1 | 1.390 |
| ethyl | CC#Cc1cc(CC)no1 | 1.392 |
| mercapto | CC#Cc1cc(S)no1 | 1.395 |